# Bond dissociation enthalpy by substituent (computed, isolated molecules, 298.15 K, from a machine-learned potential, ±0.5 kcal/mol)

substituent: molecule, product, bond dissociation enthalpy (kcal/mol)
carboxy: NC(CS)CC(=O)O, N[C](CS)CC(=O)O + [H], 90.7
methylthio: CSCC(N)CS, CSC[C](N)CS + [H], 88.5
methylsulfonyl: CS(=O)(=O)CC(N)CS, CS(=O)(=O)C[C](N)CS + [H], 88.2
acetyl: CC(=O)CC(N)CS, CC(=O)C[C](N)CS + [H], 90.7
cyclopropyl: NC(CS)CC1CC1, N[C](CS)CC1CC1 + [H], 89.5
H: CC(N)CS, C[C](N)CS + [H], 90.0
methoxy: COCC(N)CS, COC[C](N)CS + [H], 89.7
cyano: N#CCC(N)CS, N#CC[C](N)CS + [H], 90.1
aminomethyl: NCCC(N)CS, NCC[C](N)CS + [H], 89.5
methoxycarbonyl: COC(=O)CC(N)CS, COC(=O)C[C](N)CS + [H], 89.6
benzyl: NC(CS)CCc1ccccc1, N[C](CS)CCc1ccccc1 + [H], 89.7
hydroxymethyl: NC(CS)CCO, N[C](CS)CCO + [H], 90.8
dimethylamino: CN(C)CC(N)CS, CN(C)C[C](N)CS + [H], 88.8
methyl: CCC(N)CS, CC[C](N)CS + [H], 90.3
acetoxy: CC(=O)OCC(N)CS, CC(=O)OC[C](N)CS + [H], 87.3
ethynyl: C#CCC(N)CS, C#CC[C](N)CS + [H], 90.0
hydroxy: NC(CO)CS, N[C](CO)CS + [H], 91.0
ethyl: CCCC(N)CS, CCC[C](N)CS + [H], 90.7
vinyl: C=CCC(N)CS, C=CC[C](N)CS + [H], 90.3
bromo: NC(CS)CBr, N[C](CS)CBr + [H], 84.9